# Conformers, calculated (isolated molecules, atoms numbered as in the SMILES, hydrogens last, machine-learned potential, ±0.4 kJ/mol)

## CS(=O)(=O)c1cc(N)c(O)cc1CCc1ccc2nonc2c1

| conformer | shape | ΔE (kJ/mol) |
| --- | --- | --- |
| 1 | C1-S2-C5-C6 -103°; C6-C7-N8-H28 161°; C7-C9-O10-H30 179°; C11-C12-C13-C14 -85°; C12-C13-C14-C15 -173° | 0.0 |
| 2 | C1-S2-C5-C6 -102°; C6-C7-N8-H28 161°; C7-C9-O10-H30 -177°; C11-C12-C13-C14 -90°; C12-C13-C14-C15 55° | 0.7 |
| 3 | C1-S2-C5-C6 -101°; C6-C7-N8-H28 90°; C7-C9-O10-H30 -9°; C11-C12-C13-C14 -89°; C12-C13-C14-C15 61° | 2.6 |
| 4 | C1-S2-C5-C6 -103°; C6-C7-N8-H28 -33°; C7-C9-O10-H30 -7°; C11-C12-C13-C14 -87°; C12-C13-C14-C15 -176° | 3.3 |
| 5 | C1-S2-C5-C6 -106°; C6-C7-N8-H28 25°; C7-C9-O10-H30 180°; C11-C12-C13-C14 -57°; C12-C13-C14-C15 -56° | 9.7 |

## FC(F)[C@H]1C[C@H]1/C=C\OC(F)(F)F

| conformer | shape | ΔE (kJ/mol) |
| --- | --- | --- |
| 1 | F1-C2-C4-C5 95°; C5-C6-C7-C8 -153°; C7-C8-O9-C10 -167°; C8-O9-C10-F11 -61° | 0.0 |
| 2 | F1-C2-C4-C5 88°; C5-C6-C7-C8 -154°; C7-C8-O9-C10 179°; C8-O9-C10-F11 -60° | 1.1 |
| 3 | F1-C2-C4-C5 -144°; C5-C6-C7-C8 -146°; C7-C8-O9-C10 -168°; C8-O9-C10-F11 60° | 1.1 |
| 4 | F1-C2-C4-C5 90°; C5-C6-C7-C8 -44°; C7-C8-O9-C10 179°; C8-O9-C10-F11 -60° | 2.8 |
| 5 | F1-C2-C4-C5 -144°; C5-C6-C7-C8 -71°; C7-C8-O9-C10 169°; C8-O9-C10-F11 179° | 8.3 |